# Reaction energies (computed, gas phase, 298.15 K, from a machine-learned potential, ±3 kJ/mol)

reaction,type,reaction enthalpy (kJ/mol),ΔG (kJ/mol)
NC(=O)c1nc2ccccc2[nH]1 + ClCl (chlorine) -> NC(=O)c1nc2cccc(Cl)c2[nH]1 + Cl (hydrogen chloride),chlorination of the aromatic ring,-122.0,-120.1